Heats of reaction, computed (gas phase, 298.15 K, ±0.8 kcal/mol)

reaction,type,ΔH (kcal/mol)
CC(=O)Nc1nnc(C)cc1Cl + Cl -> CC(=O)Nc1ccc(C)nn1 + ClCl,reverse of the chlorination of the aromatic ring,24.3
CC(=O)Nc1ccc(CCl)nn1 + Cl -> CC(=O)Nc1ccc(C)nn1 + ClCl,reverse of the chlorination of a saturated carbon,26.2
CC(=O)O + Cc1ccc(N)nn1 -> CC(=O)Nc1ccc(C)nn1 + O,reverse of the hydrolysis of the C(=O)-N bond,-2.1
CC(=O)Nc1cc(Cl)c(C)nn1 + Cl -> CC(=O)Nc1ccc(C)nn1 + ClCl,reverse of the chlorination of the aromatic ring,29.0
CC(=O)Nc1ccc(C(C)C)nn1 -> CC(=O)Nc1ccc(C2CC2)nn1 + [H][H],reverse of the opening of the three-membered ring with hydrogen,35.8
CCCc1ccc(NC(C)=O)nn1 -> CC(=O)Nc1ccc(C2CC2)nn1 + [H][H],reverse of the opening of the three-membered ring with hydrogen,34.7
CC(=O)O + Nc1ccc(C2CC2)nn1 -> CC(=O)Nc1ccc(C2CC2)nn1 + O,reverse of the hydrolysis of the C(=O)-N bond,-2.2
CC(=O)Nc1ccc(C2CC2Cl)nn1 + Cl -> CC(=O)Nc1ccc(C2CC2)nn1 + ClCl,reverse of the chlorination of a saturated carbon,28.3
CC(=O)Nc1ccc(CO)nn1 -> CC(=O)Nc1ccc(C=O)nn1 + [H][H],reverse of the hydrogenation of the C=O bond,17.1
COC(O)c1ccc(NC(C)=O)nn1 -> CC(=O)Nc1ccc(C=O)nn1 + CO,reverse of the addition of methanol to the carbonyl group,10.8
CC(=O)Nc1cc([N+](=O)[O-])c(C=O)nn1 + O -> CC(=O)Nc1ccc(C=O)nn1 + O[N+](=O)[O-],reverse of the nitration of the aromatic ring with nitric acid,18.7
CC(=O)Nc1ccc(C(=O)O)nn1 + O -> CC(=O)Nc1ccc(C=O)nn1 + OO,reverse of the oxidation of the C(=O)-H group with hydrogen peroxide,87.5
CC(=O)O + Nc1ccc(Cl)nn1 -> CC(=O)Nc1ccc(Cl)nn1 + O,reverse of the hydrolysis of the C(=O)-N bond,-1.6
O=C(CCl)Nc1ccc(Cl)nn1 + Cl -> CC(=O)Nc1ccc(Cl)nn1 + ClCl,reverse of the chlorination of a saturated carbon,25.7
CC(=O)Nc1cc([N+](=O)[O-])c(Cl)nn1 + O -> CC(=O)Nc1ccc(Cl)nn1 + O[N+](=O)[O-],reverse of the nitration of the aromatic ring with nitric acid,19.5
CC + O=CNc1ccc(Cl)nn1 -> CC(=O)Nc1ccc(Cl)nn1 + C,reverse of the exchange of groups with methane,-9.3
CC(=O)Nc1cc(Cl)c(NC(C)=O)nn1 + Cl -> CC(=O)Nc1ccc(NC(C)=O)nn1 + ClCl,reverse of the chlorination of the aromatic ring,24.1
CC(=O)Nc1cc([N+](=O)[O-])c(NC(C)=O)nn1 + O -> CC(=O)Nc1ccc(NC(C)=O)nn1 + O[N+](=O)[O-],reverse of the nitration of the aromatic ring with nitric acid,20.0
CC(=O)Nc1ccc(N)nn1 + CC(=O)O -> CC(=O)Nc1ccc(NC(C)=O)nn1 + O,reverse of the hydrolysis of the C(=O)-N bond,-1.8
CC + CC(=O)Nc1ccc(NC=O)nn1 -> CC(=O)Nc1ccc(NC(C)=O)nn1 + C,reverse of the exchange of groups with methane,-9.1
CC(=O)Nc1cc(Cl)c(O)nn1 + Cl -> CC(=O)Nc1ccc(O)nn1 + ClCl,reverse of the chlorination of the aromatic ring,26.5
CC(=O)Nc1nnc(O)cc1Cl + Cl -> CC(=O)Nc1ccc(O)nn1 + ClCl,reverse of the chlorination of the aromatic ring,23.6
CC(=O)O + Nc1ccc(O)nn1 -> CC(=O)Nc1ccc(O)nn1 + O,reverse of the hydrolysis of the C(=O)-N bond,-2.3
CC(=O)Nc1cc([N+](=O)[O-])c(O)nn1 + O -> CC(=O)Nc1ccc(O)nn1 + O[N+](=O)[O-],reverse of the nitration of the aromatic ring with nitric acid,22.9
CC(=O)Nc1cc(Cl)c(S(C)(=O)=O)nn1 + Cl -> CC(=O)Nc1ccc(S(C)(=O)=O)nn1 + ClCl,reverse of the chlorination of the aromatic ring,24.4
CC(=O)Nc1nnc(S(C)(=O)=O)cc1[N+](=O)[O-] + O -> CC(=O)Nc1ccc(S(C)(=O)=O)nn1 + O[N+](=O)[O-],reverse of the nitration of the aromatic ring with nitric acid,18.3
CS(=O)(=O)c1ccc(NC(=O)CCl)nn1 + Cl -> CC(=O)Nc1ccc(S(C)(=O)=O)nn1 + ClCl,reverse of the chlorination of a saturated carbon,25.4
CC(=O)Nc1cc([N+](=O)[O-])c(S(C)(=O)=O)nn1 + O -> CC(=O)Nc1ccc(S(C)(=O)=O)nn1 + O[N+](=O)[O-],reverse of the nitration of the aromatic ring with nitric acid,17.1
CC(=O)Nc1nnc([N+](=O)[O-])cc1[N+](=O)[O-] + O -> CC(=O)Nc1ccc([N+](=O)[O-])nn1 + O[N+](=O)[O-],reverse of the nitration of the aromatic ring with nitric acid,17.4
CC(=O)Nc1nnc([N+](=O)[O-])cc1Cl + Cl -> CC(=O)Nc1ccc([N+](=O)[O-])nn1 + ClCl,reverse of the chlorination of the aromatic ring,22.8
CC + O=CNc1ccc([N+](=O)[O-])nn1 -> CC(=O)Nc1ccc([N+](=O)[O-])nn1 + C,reverse of the exchange of groups with methane,-9.6
CC(=O)Nc1ccc(N)nn1 + 2 O -> CC(=O)Nc1ccc([N+](=O)[O-])nn1 + 3 [H][H],reverse of the reduction of the nitro group with hydrogen,118.5
CC(=O)Oc1nnc(-c2ccccc2)cc1Cl + Cl -> CC(=O)Oc1ccc(-c2ccccc2)nn1 + ClCl,reverse of the chlorination of the aromatic ring,27.5
CC(=O)O + Oc1ccc(-c2ccccc2)nn1 -> CC(=O)Oc1ccc(-c2ccccc2)nn1 + O,reverse of the hydrolysis of the C(=O)-O bond,7.6
O=C(CCl)Oc1ccc(-c2ccccc2)nn1 + Cl -> CC(=O)Oc1ccc(-c2ccccc2)nn1 + ClCl,reverse of the chlorination of a saturated carbon,22.4
CC(=O)Oc1ccc(-c2cccc([N+](=O)[O-])c2)nn1 + O -> CC(=O)Oc1ccc(-c2ccccc2)nn1 + O[N+](=O)[O-],reverse of the nitration of the aromatic ring with nitric acid,30.3
O=C(CCl)Oc1ccc(Br)nn1 + Cl -> CC(=O)Oc1ccc(Br)nn1 + ClCl,reverse of the chlorination of a saturated carbon,22.1
CC(=O)O + Oc1ccc(Br)nn1 -> CC(=O)Oc1ccc(Br)nn1 + O,reverse of the hydrolysis of the C(=O)-O bond,7.8
CC + O=COc1ccc(Br)nn1 -> CC(=O)Oc1ccc(Br)nn1 + C,reverse of the exchange of groups with methane,-11.0
CC(=O)Oc1cc([N+](=O)[O-])c(Br)nn1 + O -> CC(=O)Oc1ccc(Br)nn1 + O[N+](=O)[O-],reverse of the nitration of the aromatic ring with nitric acid,19.1
CC(=O)Oc1nnc(C#N)cc1[N+](=O)[O-] + O -> CC(=O)Oc1ccc(C#N)nn1 + O[N+](=O)[O-],reverse of the nitration of the aromatic ring with nitric acid,20.5
N#Cc1ccc(OC(=O)CCl)nn1 + Cl -> CC(=O)Oc1ccc(C#N)nn1 + ClCl,reverse of the chlorination of a saturated carbon,21.8
CC(=O)Oc1nnc(C#N)cc1Cl + Cl -> CC(=O)Oc1ccc(C#N)nn1 + ClCl,reverse of the chlorination of the aromatic ring,26.2
CC + N#Cc1ccc(OC=O)nn1 -> CC(=O)Oc1ccc(C#N)nn1 + C,reverse of the exchange of groups with methane,-11.3
CC(C)(C)c1ccc(OC(=O)CCl)nn1 + Cl -> CC(=O)Oc1ccc(C(C)(C)C)nn1 + ClCl,reverse of the chlorination of a saturated carbon,22.5
CC(=O)Oc1cc([N+](=O)[O-])c(C(C)(C)C)nn1 + O -> CC(=O)Oc1ccc(C(C)(C)C)nn1 + O[N+](=O)[O-],reverse of the nitration of the aromatic ring with nitric acid,20.0
CC(=O)Oc1nnc(C(C)(C)C)cc1[N+](=O)[O-] + O -> CC(=O)Oc1ccc(C(C)(C)C)nn1 + O[N+](=O)[O-],reverse of the nitration of the aromatic ring with nitric acid,23.8
CC(=O)Oc1nnc(C(C)(C)C)cc1Cl + Cl -> CC(=O)Oc1ccc(C(C)(C)C)nn1 + ClCl,reverse of the chlorination of the aromatic ring,27.8